# Deprotonation enthalpies (computed, gas phase, 298.15 K, from a machine-learned potential, ±0.6 kcal/mol)

## CC(C)C[Si](C)(C)CN(C)COc1[nH]nnc1F

| ion formed | atom | deprotonation enthalpy (kcal/mol) |
| --- | --- | --- |
| CC(C)C[Si](C)(C)CN(C)COc1[n-]nnc1F | N | 329.7 |

## C#Cc1nc2ccc(C(C)=O)cc2[nH]1

| ion formed | atom | deprotonation enthalpy (kcal/mol) |
| --- | --- | --- |
| C#Cc1nc2ccc(C(C)=O)cc2[n-]1 | N | 328.0 |
| [C-]#Cc1nc2ccc(C(C)=O)cc2[nH]1 | C | 355.0 |
| C#Cc1nc2ccc(C([CH2-])=O)cc2[nH]1 | C | 359.4 |